**Calculated reaction thermochemistry (isolated molecules, 298.15 K, ±0.6 kcal/mol)**

reaction: reaction enthalpy (kcal/mol); Gibbs energy of reaction (kcal/mol); log10 K
CSCSCN(C)C + OO ⇌ CN(C)CSCS(C)=O + O: -51.6; -49.9; 36.6
CSCSCN(C)C + ClCl ⇌ CN(C)CSCSCCl + Cl: -26.7; -25.7; 18.9
CSCSCN(C)C + OO ⇌ CSCS(=O)CN(C)C + O: -48.4; -47.1; 34.5
CSCSCN(C)C + ClCl ⇌ CSCSC(Cl)N(C)C + Cl: -30.5; -29.9; 21.9
CSCSCOC(C)=O + O ⇌ CC(=O)O + CSCSCO: 1.6; 0.2; -0.2
CSCSCOC(C)=O + OO ⇌ CSCS(=O)COC(C)=O + O: -47.3; -46.2; 33.8
CSCSCOC(C)=O + ClCl ⇌ CSCSC(Cl)OC(C)=O + Cl: -26.3; -25.9; 19.0
CSCSCOC(C)=O + ClCl ⇌ CSC(Cl)SCOC(C)=O + Cl: -26.1; -25.5; 18.7
CSCSCOC(C)=O + C ⇌ CC + CSCSCOC=O: 11.0; 10.3; -7.5
CSCSCOC(C)=O + OO ⇌ CC(=O)OCSCS(C)=O + O: -52.6; -50.8; 37.2
CSCSCSC + OO ⇌ CSCS(=O)CSC + O: -52.3; -50.7; 37.1
CSCSCSC + ClCl ⇌ CSCSC(Cl)SC + Cl: -28.3; -27.5; 20.1
CSCSCSC + OO ⇌ CSCSCS(C)=O + O: -52.7; -51.0; 37.4
CSCSCSC + ClCl ⇌ CSCSCSCCl + Cl: -27.6; -26.5; 19.4
CSCSCc1ccc(F)cc1 + ClCl ⇌ CSCSCc1ccc(F)c(Cl)c1 + Cl: -26.7; -26.0; 19.0
CSCSCc1ccc(F)cc1 + ClCl ⇌ Fc1ccc(CSCSCCl)cc1 + Cl: -26.0; -25.1; 18.4
CSCSCc1ccc(F)cc1 + O[N+](=O)[O-] ⇌ CSCSCc1ccc(F)c([N+](=O)[O-])c1 + O: -23.2; -21.5; 15.8
CSCSCc1ccc(F)cc1 + OO ⇌ CS(=O)CSCc1ccc(F)cc1 + O: -52.5; -50.6; 37.1
CSCSCc1ccc(F)cc1 + OO ⇌ CSCS(=O)Cc1ccc(F)cc1 + O: -51.5; -50.1; 36.7
CSCSCc1ccc(F)cc1 + ClCl ⇌ CSC(Cl)SCc1ccc(F)cc1 + Cl: -26.6; -25.8; 18.9
CSCSCc1ccc(F)cc1 + O[N+](=O)[O-] ⇌ CSCSCc1ccc(F)cc1[N+](=O)[O-] + O: -26.6; -24.8; 18.2
CSCSCc1ccc(F)cc1 + C ⇌ CSCSC + Cc1ccc(F)cc1: 4.8; 1.7; -1.2